# Computed effects of one substituent (gas phase, 298.15 K, from a machine-learned potential, ±0.5 kcal/mol)

## Bond dissociation enthalpy

substituent,molecule,product,bond dissociation enthalpy (kcal/mol)
hydroxymethyl,CS(=O)(=O)CC(O)CCO,CS(=O)(=O)C[CH]CCO + [OH],93.0
hydroperoxy,CS(=O)(=O)CC(O)COO,CS(=O)(=O)C[CH]COO + [OH],93.5
bromo,CS(=O)(=O)CC(O)CBr,CS(=O)(=O)C[CH]CBr + [OH],93.6
benzyl,CS(=O)(=O)CC(O)CCc1ccccc1,CS(=O)(=O)C[CH]CCc1ccccc1 + [OH],93.8
acetyl,CC(=O)CC(O)CS(C)(=O)=O,CC(=O)C[CH]CS(C)(=O)=O + [OH],94.3
nitro,CS(=O)(=O)CC(O)C[N+](=O)[O-],CS(=O)(=O)C[CH]C[N+](=O)[O-] + [OH],94.3
tert-butyl,CC(C)(C)CC(O)CS(C)(=O)=O,CC(C)(C)C[CH]CS(C)(=O)=O + [OH],94.4
trifluoromethyl,CS(=O)(=O)CC(O)CC(F)(F)F,CS(=O)(=O)C[CH]CC(F)(F)F + [OH],94.7
methylsulfonyl,CS(=O)(=O)CC(O)CS(C)(=O)=O,CS(=O)(=O)C[CH]CS(C)(=O)=O + [OH],95.1
hydroxy,CS(=O)(=O)CC(O)CO,CS(=O)(=O)C[CH]CO + [OH],95.1
nitrooxy,CS(=O)(=O)CC(O)CO[N+](=O)[O-],CS(=O)(=O)C[CH]CO[N+](=O)[O-] + [OH],95.1
acetoxy,CC(=O)OCC(O)CS(C)(=O)=O,CC(=O)OC[CH]CS(C)(=O)=O + [OH],95.3
methoxycarbonyl,COC(=O)CC(O)CS(C)(=O)=O,COC(=O)C[CH]CS(C)(=O)=O + [OH],95.3
ethyl,CCCC(O)CS(C)(=O)=O,CCC[CH]CS(C)(=O)=O + [OH],95.4
mercapto,CS(=O)(=O)CC(O)CS,CS(=O)(=O)C[CH]CS + [OH],95.5
H,CC(O)CS(C)(=O)=O,C[CH]CS(C)(=O)=O + [OH],95.5
chloro,CS(=O)(=O)CC(O)CCl,CS(=O)(=O)C[CH]CCl + [OH],95.5
isopropyl,CC(C)CC(O)CS(C)(=O)=O,CC(C)C[CH]CS(C)(=O)=O + [OH],95.5
aminomethyl,CS(=O)(=O)CC(O)CCN,CS(=O)(=O)C[CH]CCN + [OH],95.5
carboxy,CS(=O)(=O)CC(O)CC(=O)O,CS(=O)(=O)C[CH]CC(=O)O + [OH],95.5
cyclopropyl,CS(=O)(=O)CC(O)CC1CC1,CS(=O)(=O)C[CH]CC1CC1 + [OH],95.7
methyl,CCC(O)CS(C)(=O)=O,CC[CH]CS(C)(=O)=O + [OH],95.8
carbamoyl,CS(=O)(=O)CC(O)CC(N)=O,CS(=O)(=O)C[CH]CC(N)=O + [OH],95.8
phenyl,CS(=O)(=O)CC(O)Cc1ccccc1,CS(=O)(=O)C[CH]Cc1ccccc1 + [OH],95.9
methylthio,CSCC(O)CS(C)(=O)=O,CSC[CH]CS(C)(=O)=O + [OH],96.1
fluoro,CS(=O)(=O)CC(O)CF,CS(=O)(=O)C[CH]CF + [OH],96.2
nitroamino,CS(=O)(=O)CC(O)CN[N+](=O)[O-],CS(=O)(=O)C[CH]CN[N+](=O)[O-] + [OH],96.4
vinyl,C=CCC(O)CS(C)(=O)=O,C=CC[CH]CS(C)(=O)=O + [OH],96.4
amino,CS(=O)(=O)CC(O)CN,CS(=O)(=O)C[CH]CN + [OH],96.6
formyl,CS(=O)(=O)CC(O)CC=O,CS(=O)(=O)C[CH]CC=O + [OH],96.7
cyano,CS(=O)(=O)CC(O)CC#N,CS(=O)(=O)C[CH]CC#N + [OH],96.8
dimethylamino,CN(C)CC(O)CS(C)(=O)=O,CN(C)C[CH]CS(C)(=O)=O + [OH],96.8
methoxy,COCC(O)CS(C)(=O)=O,COC[CH]CS(C)(=O)=O + [OH],96.9
ethynyl,C#CCC(O)CS(C)(=O)=O,C#CC[CH]CS(C)(=O)=O + [OH],97.2
acetamido,CC(=O)NCC(O)CS(C)(=O)=O,CC(=O)NC[CH]CS(C)(=O)=O + [OH],97.4

substituent,molecule,product,bond dissociation enthalpy (kcal/mol)
4-methoxyphenyl,COc1ccc(C(CO)CCl)cc1,COc1ccc(C(C[O])CCl)cc1 + [H],104.9
cyclobutyl,OCC(CCl)C1CCC1,[O]CC(CCl)C1CCC1 + [H],105.0
methyl,CC(CO)CCl,CC(C[O])CCl + [H],105.1
H,OCCCCl,[O]CCCCl + [H],105.2
amino,NC(CO)CCl,NC(C[O])CCl + [H],106.6
bromo,OCC(Br)CCl,[O]CC(Br)CCl + [H],107.2

## Loss of water

substituent,molecule,product,reaction enthalpy (kcal/mol)
dimethylphosphino,CP(C)CC(CO)C1CCC1,C=C(CP(C)C)C1CCC1 + O,5.5
cyclobutyl,OCC(CC1CCC1)C1CCC1,C=C(CC1CCC1)C1CCC1 + O,6.2
H,CC(CO)C1CCC1,C=C(C)C1CCC1 + O,6.5
4-methylphenyl,Cc1ccc(CC(CO)C2CCC2)cc1,C=C(Cc1ccc(C)cc1)C1CCC1 + O,6.8
isopropenyl,C=C(C)CC(CO)C1CCC1,C=C(C)CC(=C)C1CCC1 + O,7.1
2-thienyl,OCC(Cc1cccs1)C1CCC1,C=C(Cc1cccs1)C1CCC1 + O,7.3
chloro,OCC(CCl)C1CCC1,C=C(CCl)C1CCC1 + O,8.2
carboxy,O=C(O)CC(CO)C1CCC1,C=C(CC(=O)O)C1CCC1 + O,8.9